A distorted molecule: computed positions (Å), relaxed positions (Å), forces (eV/Å, ±0.009) and work on the way back, half of force times distance (eV); atoms in the order of the SMILES, hydrogens last

**C=C[C@@H](N/C=C/F)[S@@](C)=O**

atom	x (Å)	y (Å)	z (Å)	x0 (Å)	y0 (Å)	z0 (Å)	Fx (eV/Å)	Fy (eV/Å)	Fz (eV/Å)	work (eV)
C1	-1.327	1.037	-1.522	-1.380	0.962	-1.503	-3.407	-0.294	-3.304	0.070
C2	-0.876	-0.080	-1.048	-0.890	-0.186	-1.036	-2.162	-6.040	-0.763	0.331
C3	0.071	-0.239	0.029	0.194	-0.265	-0.013	4.370	7.364	-3.898	0.255
N4	0.241	-1.293	0.737	0.008	-1.331	0.936	-8.723	-3.223	5.322	1.607
C5	-1.016	-0.993	1.888	-0.926	-1.139	1.957	0.702	-0.396	0.083	0.063
C6	-2.004	0.095	1.897	-1.850	-0.183	2.012	7.350	-16.961	13.783	3.716
F7	-2.794	-0.144	2.997	-2.723	-0.170	3.044	-0.229	1.530	-0.995	-0.051
S8	1.721	-0.694	-1.023	1.767	-0.738	-0.871	-5.847	5.983	-9.372	-0.978
C9	2.301	1.145	-1.346	2.221	0.925	-1.362	-5.970	-3.676	-4.393	0.678
O10	2.432	-0.998	0.051	2.697	-1.133	0.218	8.650	-4.708	10.451	2.337
H11	-0.987	1.853	-1.009	-1.040	1.915	-1.119	0.307	2.701	0.622	0.041
H12	-2.174	1.018	-2.376	-2.140	0.977	-2.270	2.437	0.469	2.125	0.144
H13	-1.286	-1.141	-1.544	-1.245	-1.139	-1.410	1.240	2.741	1.425	0.124
H14	0.360	0.891	0.505	0.362	0.711	0.466	-0.777	-2.571	-0.910	0.248
H15	0.780	-1.656	1.445	0.907	-1.642	1.292	2.942	0.309	0.741	0.132
H16	-0.714	-1.856	2.779	-0.894	-1.875	2.747	-1.796	2.949	-2.309	0.171
H17	-2.172	0.634	1.263	-2.029	0.602	1.297	-3.965	10.952	-12.022	-0.663
H18	3.104	0.961	-1.956	3.153	0.844	-1.916	2.258	0.188	-1.001	0.024
H19	2.373	1.504	-0.392	2.366	1.525	-0.466	0.006	1.487	1.899	-0.055
H20	1.313	1.240	-2.154	1.442	1.338	-2.000	2.618	1.197	2.517	0.421

Sum of the work: 8.616 eV. Energy above the relaxed shape: 9.388 eV